Calculated bond lengths and angles (gas phase, atoms numbered as in the SMILES, hydrogens last)

Cc1ccc(-c2ccc([Si](C)(C)C)s2)cc1

| bond | length (Å) |
| --- | --- |
| C1-C2 | 1.502 |
| C2:C3 | 1.396 |
| C3:C4 | 1.387 |
| C4:C5 | 1.399 |
| C5-C6 | 1.465 |
| C6:C7 | 1.373 |
| C7:C8 | 1.418 |
| C8:C9 | 1.377 |
| C9-Si10 | 1.864 |
| Si10-C11 | 1.866 |
| Si10-C12 | 1.866 |
| Si10-C13 | 1.865 |
| C9:S14 | 1.722 |
| C5:C15 | 1.396 |
| C15:C16 | 1.389 |
| C16:C2 | 1.393 |
| S14:C6 | 1.723 |
| C1-H17 | 1.091 |
| C1-H18 | 1.089 |
| C1-H19 | 1.088 |
| C3-H20 | 1.083 |
| C4-H21 | 1.081 |
| C7-H22 | 1.080 |
| C8-H23 | 1.081 |
| C11-H24 | 1.091 |
| C11-H25 | 1.090 |
| C11-H26 | 1.091 |
| C12-H27 | 1.091 |
| C12-H28 | 1.090 |
| C12-H29 | 1.091 |
| C13-H30 | 1.091 |
| C13-H31 | 1.091 |
| C13-H32 | 1.090 |
| C15-H33 | 1.082 |
| C16-H34 | 1.082 |

| angle | value (degrees) |
| --- | --- |
| C1-C2-C3 | 120.8 |
| C1-C2-C16 | 121.2 |
| C3-C2-C16 | 118.0 |
| C2-C3-C4 | 121.2 |
| C3-C4-C5 | 120.7 |
| C4-C5-C6 | 120.4 |
| C4-C5-C15 | 118.2 |
| C6-C5-C15 | 121.4 |
| C5-C6-C7 | 128.4 |
| C5-C6-S14 | 121.6 |
| C7-C6-S14 | 110.0 |
| C6-C7-C8 | 112.9 |
| C7-C8-C9 | 114.1 |
| C8-C9-Si10 | 128.3 |

CSc1c(N[C@H](Cl)c2nnn[nH]2)ccc2cc(CF)ncc12

| bond | length (Å) |
| --- | --- |
| C1-S2 | 1.811 |
| S2-C3 | 1.770 |
| C3:C4 | 1.389 |
| C4-N5 | 1.387 |
| N5-C6 | 1.383 |
| C6-Cl7 | 1.880 |
| C6-C8 | 1.487 |
| C8:N9 | 1.311 |
| N9:N10 | 1.362 |
| N10:N11 | 1.288 |
| N11:N12 | 1.342 |
| C4:C13 | 1.420 |
| C13:C14 | 1.367 |
| C14:C15 | 1.414 |
| C15:C16 | 1.413 |
| C16:C17 | 1.368 |
| C17-C18 | 1.498 |
| C18-F19 | 1.383 |
| C17:N20 | 1.359 |
| N20:C21 | 1.312 |
| C21:C22 | 1.421 |
| C22:C3 | 1.423 |
| N12:C8 | 1.339 |
| C22:C15 | 1.413 |
| C1-H23 | 1.087 |
| C1-H24 | 1.087 |
| C1-H25 | 1.087 |
| N5-H26 | 1.012 |
| C6-H27 | 1.087 |
| N12-H28 | 1.006 |
| C13-H29 | 1.080 |
| C14-H30 | 1.082 |
| C16-H31 | 1.080 |
| C18-H32 | 1.090 |
| C18-H33 | 1.089 |
| C21-H34 | 1.083 |

| angle | value (degrees) |
| --- | --- |
| C1-S2-C3 | 99.3 |
| S2-C3-C4 | 119.4 |
| S2-C3-C22 | 121.0 |
| C4-C3-C22 | 119.5 |
| C3-C4-N5 | 119.8 |
| C3-C4-C13 | 119.7 |
| N5-C4-C13 | 120.5 |
| C4-N5-C6 | 124.1 |
| N5-C6-Cl7 | 114.4 |
| N5-C6-C8 | 110.4 |
| Cl7-C6-C8 | 106.3 |
| C6-C8-N9 | 126.0 |
| C6-C8-N12 | 125.4 |
| N9-C8-N12 | 108.6 |